Calculated conformers (gas phase, atoms numbered as in the SMILES, hydrogens last, from a machine-learned potential, ±0.1 kcal/mol)

C#CN1CC[C@@H](C#N)C1:

| conformer | shape | ΔE (kcal/mol) |
| --- | --- | --- |
| 1 | differs in other angles | 0.00 |
| 2 | differs in other angles | 0.18 |
| 3 | differs in other angles | 0.29 |

O=C(OC[N+](=O)[O-])c1cnc(C(=O)O)c(/C=N/O)c1NO:

| conformer | shape | ΔE (kcal/mol) |
| --- | --- | --- |
| 1 | O1-C2-O3-C4 10°; C2-O3-C4-N5 79°; O3-C4-N5-O6 -5°; O1-C2-C8-C9 -143°; N10-C11-C12-O13 178°; hydrogen bond O14-H···N10 1.84 Å; hydrogen bond N20-H···N17 1.83 Å; hydrogen bond O21-H···O1 1.83 Å | 0.00 |
| 2 | O1-C2-O3-C4 -2°; C2-O3-C4-N5 96°; O3-C4-N5-O6 5°; O1-C2-C8-C9 46°; N10-C11-C12-O13 175°; hydrogen bond O14-H···N10 1.86 Å; hydrogen bond N20-H···N17 1.89 Å; hydrogen bond O21-H···O6 1.90 Å | 0.01 |
| 3 | O1-C2-O3-C4 7°; C2-O3-C4-N5 76°; O3-C4-N5-O6 -3°; O1-C2-C8-C9 -44°; N10-C11-C12-O13 -176°; hydrogen bond O14-H···N10 1.86 Å; hydrogen bond N20-H···N17 1.86 Å | 3.26 |
| 4 | O1-C2-O3-C4 -8°; C2-O3-C4-N5 -78°; O3-C4-N5-O6 3°; O1-C2-C8-C9 144°; N10-C11-C12-O13 131°; hydrogen bond N20-H···N17 1.87 Å; hydrogen bond O21-H···O1 1.84 Å | 4.72 |
| 5 | O1-C2-O3-C4 2°; C2-O3-C4-N5 78°; O3-C4-N5-O6 177°; O1-C2-C8-C9 149°; N10-C11-C12-O13 132°; hydrogen bond N20-H···N17 1.87 Å; hydrogen bond O21-H···O1 1.81 Å | 5.22 |

O=C(OC[N+](=O)[O-])c1cnc(C(=O)O)c(/C=N\O)c1NO:

| conformer | shape | ΔE (kcal/mol) |
| --- | --- | --- |
| 1 | O1-C2-O3-C4 5°; C2-O3-C4-N5 77°; O3-C4-N5-O6 -1°; O1-C2-C8-C9 177°; N10-C11-C12-O13 -180°; hydrogen bond O14-H···N10 1.88 Å; hydrogen bond N20-H···O1 1.88 Å; hydrogen bond O21-H···O18 2.20 Å | 0.00 |
| 2 | O1-C2-O3-C4 9°; C2-O3-C4-N5 78°; O3-C4-N5-O6 177°; O1-C2-C8-C9 -141°; N10-C11-C12-O13 178°; hydrogen bond O14-H···N10 1.93 Å; hydrogen bond N20-H···O18 2.18 Å; hydrogen bond O21-H···O1 1.97 Å | 1.11 |
| 3 | O1-C2-O3-C4 5°; C2-O3-C4-N5 77°; O3-C4-N5-O6 -4°; O1-C2-C8-C9 -51°; N10-C11-C12-O13 -179°; hydrogen bond O14-H···N10 1.93 Å; hydrogen bond N20-H···O18 1.96 Å | 3.53 |
| 4 | O1-C2-O3-C4 -5°; C2-O3-C4-N5 -77°; O3-C4-N5-O6 -178°; O1-C2-C8-C9 -177°; N10-C11-C12-O13 136°; hydrogen bond N20-H···O1 1.89 Å; hydrogen bond O21-H···O18 2.19 Å | 4.47 |

C=CC/N=C/C=C/CCl:

| conformer | shape | ΔE (kcal/mol) |
| --- | --- | --- |
| 1 | C1-C2-C3-N4 128°; C2-C3-N4-C5 -123°; N4-C5-C6-C7 -179°; C6-C7-C8-Cl9 120° | 0.00 |
| 2 | C1-C2-C3-N4 -128°; C2-C3-N4-C5 122°; N4-C5-C6-C7 -179°; C6-C7-C8-Cl9 119° | 0.03 |
| 3 | C1-C2-C3-N4 -5°; C2-C3-N4-C5 118°; N4-C5-C6-C7 -180°; C6-C7-C8-Cl9 119° | 0.06 |
| 4 | C1-C2-C3-N4 -123°; C2-C3-N4-C5 -118°; N4-C5-C6-C7 -179°; C6-C7-C8-Cl9 120° | 0.63 |

C=CC/N=C/C=C\CCl:

| conformer | shape | ΔE (kcal/mol) |
| --- | --- | --- |
| 1 | C1-C2-C3-N4 -5°; C2-C3-N4-C5 118°; N4-C5-C6-C7 179°; C6-C7-C8-Cl9 114° | 0.00 |
| 2 | C1-C2-C3-N4 -5°; C2-C3-N4-C5 117°; N4-C5-C6-C7 -179°; C6-C7-C8-Cl9 -115° | 0.05 |
| 3 | C1-C2-C3-N4 -125°; C2-C3-N4-C5 121°; N4-C5-C6-C7 22°; C6-C7-C8-Cl9 145° | 0.83 |
| 4 | C1-C2-C3-N4 -10°; C2-C3-N4-C5 110°; N4-C5-C6-C7 18°; C6-C7-C8-Cl9 137° | 0.88 |

Cc1c(S)nc(C(N)=O)nc1C(F)(F)F:

| conformer | shape | ΔE (kcal/mol) |
| --- | --- | --- |
| 1 | C2-C3-S4-H19 -180°; N5-C6-C7-N8 -178°; C6-C7-N8-H20 -2°; N10-C11-C12-F13 120° | 0.00 |
| 2 | C2-C3-S4-H19 -180°; N5-C6-C7-N8 1°; C6-C7-N8-H20 180°; N10-C11-C12-F13 120° | 1.76 |
| 3 | C2-C3-S4-H19 1°; N5-C6-C7-N8 1°; C6-C7-N8-H20 -1°; N10-C11-C12-F13 1° | 3.15 |